Calculated geometry (gas phase, Å, at the energy minimum)

**CC(C)CS(=O)(=O)[C@@H]1C[C@@H]2CCN[C@H]2N[C@@]1(CBr)NN, C12H25BrN4O2S**

Rotational constants (GHz): 0.346, 0.182, 0.145

45
C12H25BrN4O2S
H 2.193 0.830 1.573
C -1.399 -1.907 -1.242
H -2.555 0.461 -3.260
H 2.284 1.743 -0.829
H 3.447 4.296 0.618
H -3.232 -2.223 -3.667
H 1.950 3.447 -1.133
C 1.581 1.693 1.850
C 3.238 3.414 1.221
H -1.768 -1.511 -4.338
H -3.524 -0.462 -2.110
N -1.443 -2.563 -2.535
C -0.212 -1.525 0.827
H -1.442 1.474 -0.578
N -0.202 -2.200 -0.472
H 1.963 -1.730 -0.224
H -1.137 -1.690 2.788
H 3.980 2.653 0.974
H 0.622 2.354 -0.784
H 1.785 1.946 2.893
H -2.303 -2.139 -0.650
H -0.140 -3.195 -0.279
H -2.426 0.248 0.183
C -2.560 -0.420 -2.622
Br -1.714 -3.849 1.727
H -1.819 -3.497 -2.459
H -2.302 -1.469 1.482
H -0.486 -0.240 -2.125
H 2.924 -2.102 1.006
C -2.300 -1.720 -3.410
O -0.182 0.317 3.144
O -0.990 2.214 1.767
N 1.019 -1.931 1.490
H 3.365 3.682 2.270
C 1.656 2.586 -0.534
C -1.490 0.409 -0.355
S -0.096 1.102 1.936
C -0.281 0.008 0.502
H 1.108 3.671 1.226
N 2.183 -1.464 0.734
C -1.429 -0.441 -1.606
C -1.365 -1.938 1.760
H 1.049 -1.434 2.375
C 1.828 2.899 0.947
H 0.619 0.203 -0.081

**CC(C)CS(=O)(=O)[C@@H]1C[C@@H]2CCN[C@H]2N[C@]1(CBr)NN, C12H25BrN4O2S**

Rotational constants (GHz): 0.294, 0.195, 0.149

45
C12H25BrN4O2S
C -2.196 -2.828 1.173
H -2.043 -0.243 1.593
C 1.863 1.001 2.283
Br 2.996 -0.361 3.075
O 2.448 1.298 -0.630
C 0.923 -0.577 0.489
H -1.005 -0.844 -0.486
H -2.021 -3.887 0.992
N -2.107 -1.500 3.239
H 1.464 -0.147 -4.632
H -0.890 2.533 -3.375
C -2.881 -2.558 2.548
C -0.906 -2.023 1.277
H -0.496 0.594 3.259
S 1.754 0.080 -0.975
O 2.495 -1.017 -1.528
H 0.054 -0.391 -2.528
C -1.348 -0.880 2.166
H -2.917 -3.448 3.173
H -0.162 -2.589 1.848
H -3.905 -2.218 2.402
H -1.426 -1.936 3.852
H 0.102 -2.214 -0.647
C 1.953 0.717 -4.176
H -2.815 -2.449 0.359
N -0.121 1.591 0.970
H -1.519 2.818 1.664
N -0.199 -0.157 2.644
C 0.466 0.535 -2.126
H 2.268 1.386 -4.975
H 2.837 0.361 -3.653
H 0.121 2.639 -4.818
C 0.601 0.455 1.601
H 1.560 1.643 3.106
C -0.263 -1.449 0.038
H 1.507 2.278 -2.777
H 1.702 -1.236 0.880
C 0.987 1.439 -3.244
C -0.211 1.975 -4.021
N -0.613 2.495 1.968
H -0.301 1.044 -1.539
H 0.535 2.076 0.366
H -0.009 3.303 2.058
H 2.490 1.537 1.582
H -0.772 1.158 -4.478

**CO/C=C/c1cnc(OCS)c(S(=O)(=O)CC#N)c1, C11H12N2O4S2**

Rotational constants (GHz): 0.408, 0.200, 0.161

31
C11H12N2O4S2
O -2.163 1.428 -1.624
H 0.172 -1.952 0.131
C -0.991 -0.405 -0.729
N -0.819 1.776 0.218
H -1.309 -1.447 -4.274
C -0.958 -0.784 -3.484
H 0.985 -2.599 2.083
C 1.517 -1.795 2.571
C -0.111 -0.912 0.206
O 2.349 -2.285 3.507
H 2.482 -0.651 4.774
H -2.557 3.198 -0.634
C 0.404 -0.070 1.200
S -1.621 -1.487 -1.967
C -1.321 0.960 -0.686
H 3.743 -1.900 4.903
O -1.002 -2.762 -1.773
H 1.849 0.275 2.779
H -1.396 0.205 -3.601
O -3.039 -1.370 -2.061
C 3.124 -1.334 4.216
H 3.755 -0.765 3.531
H -3.272 2.970 -2.255
C -2.388 2.836 -1.642
C 1.327 -0.507 2.247
S -1.063 3.768 -2.424
C 0.012 1.263 1.135
H -0.242 3.731 -1.369
N 1.645 -0.642 -3.388
H 0.395 1.970 1.861
C 0.494 -0.714 -3.451

**C=C(C)[C@@H]1O[C@H]1C#N, C6H7NO**

Rotational constants (GHz): 4.811, 1.197, 1.025

15
C6H7NO
H 0.700 -0.386 1.906
C -1.171 0.332 2.684
C -0.116 0.291 1.691
H 2.201 -0.138 -1.836
O 0.265 1.542 1.130
H -1.430 0.898 0.054
C -0.388 -1.026 -1.619
H -0.749 -1.836 -0.983
H 0.242 -1.452 -2.396
N -2.018 0.337 3.471
H -1.262 -0.575 -2.092
C -0.405 0.620 0.281
C 1.638 0.327 -1.040
H 2.125 1.076 -0.433
C 0.368 -0.011 -0.818